Computed geometry (gas phase, Å, at the energy minimum)

COC(=O)C(O)(O)CCCO, C6H12O5:

23
COC(=O)C(O)(O)CCCO
C 2.0119 -1.9142 2.5030
O 1.3217 -1.0431 1.5974
C 0.4398 -1.6552 0.8119
O 0.1858 -2.8326 0.8599
C -0.2100 -0.7133 -0.2107
O 0.7601 -0.6293 -1.2157
O -1.3897 -1.3100 -0.6584
C -0.5804 0.6345 0.4012
C -1.4326 1.5451 -0.4864
C -0.6906 2.3375 -1.5415
O -0.2941 1.4641 -2.6035
H 1.3039 -2.4095 3.1617
H 2.6817 -1.2755 3.0662
H 2.5690 -2.6628 1.9466
H 0.4447 0.0204 -1.8659
H -1.2240 -2.2601 -0.6812
H 0.3395 1.1371 0.6987
H -1.1442 0.4246 1.3113
H -2.2250 0.9686 -0.9632
H -1.9175 2.2766 0.1626
H 0.1884 2.8202 -1.1050
H -1.3479 3.1112 -1.9424
H 0.2094 1.9659 -3.2464

Rotational constants (GHz): 2.148, 0.618, 0.584

COC(=O)C(O)(O)CF, C4H7FO4:

16
COC(=O)C(O)(O)CF
C -0.7180 -2.1340 -1.2430
O 0.0795 -1.1020 -0.6413
C -0.5964 -0.2420 0.0996
O -1.7883 -0.2675 0.2905
C 0.3127 0.8112 0.7526
O 1.1401 0.1818 1.7028
O -0.4957 1.7621 1.3517
C 1.2435 1.4535 -0.2535
F 0.5043 1.8829 -1.3383
H -0.0254 -2.7319 -1.8222
H -1.1942 -2.7312 -0.4708
H -1.4772 -1.6906 -1.8806
H 0.7170 0.3251 2.5539
H -1.4047 1.4379 1.2788
H 1.9822 0.7330 -0.5942
H 1.7206 2.3116 0.2140

Rotational constants (GHz): 2.175, 1.329, 1.165

COC(=O)C(O)(O)CS, C4H8O4S:

17
COC(=O)C(O)(O)CS
C 2.5107 1.1892 -0.6911
O 1.3452 0.7090 -0.0032
C 0.3795 0.2687 -0.8003
O 0.4443 0.2189 -2.0018
C -0.8802 -0.1551 -0.0330
O -1.5244 1.0558 0.2429
O -1.6359 -0.9879 -0.8533
C -0.5635 -0.9315 1.2384
S -2.0573 -1.2632 2.2036
H 3.1889 1.5197 0.0857
H 2.9527 0.3894 -1.2784
H 2.2406 2.0123 -1.3463
H -2.2423 0.8454 0.8554
H -1.5143 -0.6736 -1.7576
H -0.0583 -1.8621 0.9925
H 0.0782 -0.3314 1.8773
H -2.6641 -2.0037 1.2693

Rotational constants (GHz): 2.693, 0.816, 0.722

COC(=O)CC(C)(O)O, C5H10O4:

19
COC(=O)CC(C)(O)O
C -1.6128 2.4108 1.7333
O -0.8083 1.2257 1.6568
C -0.8207 0.6213 0.4683
O -1.4565 1.0335 -0.4759
C 0.0067 -0.6355 0.4622
C 0.7378 -0.8283 -0.8644
C 1.5301 -2.1180 -0.8771
O 1.5953 0.2957 -0.9694
O -0.1432 -0.8802 -1.9481
H -2.6477 2.1785 1.4971
H -1.5181 2.7580 2.7550
H -1.2444 3.1572 1.0354
H -0.6678 -1.4779 0.6184
H 0.7197 -0.6049 1.2815
H 2.0319 -2.2177 -1.8384
H 2.2759 -2.1068 -0.0859
H 0.8678 -2.9710 -0.7453
H 1.9212 0.3079 -1.8732
H -0.7669 -0.1484 -1.8304

Rotational constants (GHz): 3.629, 0.937, 0.882